# Enthalpies of isomers of C10H16FN3O5S, computed (isolated molecules, 298.15 K, ±0.3 kcal/mol)

isomer,enthalpy above the lowest of these (kcal/mol)
CC(=O)N[C@H]1OC[C@@H](S[C@H]2CCO[C@H](F)N2)[C@@H]1[N+](=O)[O-],0.0
CC(=O)N[C@H]1OC[C@H](S[C@H]2CCO[C@H](F)N2)[C@H]1[N+](=O)[O-],0.1
CC(=O)N[C@H]1OC[C@H](S[C@H]2CCO[C@@H](F)N2)[C@@H]1[N+](=O)[O-],1.5
CC(=O)N[C@H]1OC[C@H](S[C@@H]2CCO[C@@H](F)N2)[C@H]1[N+](=O)[O-],1.7